Computed bonds broken and formed (gas phase, 298.15 K, bond dissociation enthalpies in kcal/mol, from a machine-learned potential, ±0.5 kcal/mol)

C=COC(=O)CCC(C)=O + chloromethane, CCl -> COC(=O)CCC(C)=O + vinyl chloride, C=CCl; broken O-C in C=COC(=O)CCC(C)=O 101.5, C-Cl in chloromethane, CCl 83.6; formed O-C in COC(=O)CCC(C)=O 88.6, C-Cl in vinyl chloride, C=CCl 94.6; ΔH 185.1 - 183.2 = 1.9 kcal/mol

C=COC(=O)CCN + ammonia, N -> C=COC(=O)C(N)CN + hydrogen, [H][H]; broken C-H in C=COC(=O)CCN 95.1, N-H in ammonia, N 107.2; formed C-N in C=COC(=O)C(N)CN 81.0, H-H in hydrogen, [H][H] 104.1; ΔH 202.3 - 185.1 = 17.2 kcal/mol